Relaxed molecules: computed positions (Å); atoms in the order of the SMILES, hydrogens last

O[C@H](CS)C(F)(F)F

atom x y z
O1 -0.89 -0.22 -1.51
C2 -0.50 -0.53 -0.20
C3 -0.76 0.60 0.79
S4 -0.24 2.24 0.21
C5 0.95 -1.01 -0.19
F6 1.80 -0.08 -0.65
F7 1.10 -2.10 -0.93
F8 1.33 -1.31 1.06
H9 -0.61 0.69 -1.67
H10 -1.09 -1.40 0.11
H11 -1.84 0.69 0.91
H12 -0.32 0.38 1.76
H13 1.08 2.05 0.32

Angles: O1–C2–C3 113°, O1–C2–C5 110°, C3–C2–C5 113°, C2–C3–S4 114°, C2–C5–F6 112°, C2–C5–F7 111°, C2–C5–F8 110°, F6–C5–F7 108°, F6–C5–F8 107°, F7–C5–F8 108°

O[C@H]1CC[C@@H]1Oc1ccccc1

atom x y z
O1 0.02 0.68 -2.52
C2 -0.86 1.13 -1.51
C3 -2.31 1.29 -1.95
C4 -2.73 0.82 -0.54
C5 -1.36 0.16 -0.42
O6 -0.80 0.22 0.87
C7 0.43 -0.35 1.06
C8 1.14 -1.03 0.07
C9 2.38 -1.58 0.38
C10 2.92 -1.46 1.65
C11 2.20 -0.77 2.63
C12 0.96 -0.23 2.34
H13 0.92 0.79 -2.21
H14 -0.49 2.04 -1.03
H15 -2.64 2.27 -2.29
H16 -2.55 0.54 -2.71
H17 -2.80 1.65 0.16
H18 -3.61 0.18 -0.44
H19 -1.37 -0.87 -0.80
H20 0.74 -1.13 -0.93
H21 2.93 -2.11 -0.39
H22 3.88 -1.88 1.88
H23 2.61 -0.67 3.63
H24 0.39 0.30 3.09

Angles: O1–C2–C3 115°, O1–C2–C5 120°, C3–C2–C5 88°, C2–C3–C4 88°, C3–C4–C5 88°, C2–C5–C4 88°, C2–C5–O6 119°, C4–C5–O6 114°, C5–O6–C7 118°, O6–C7–C8 124°, O6–C7–C12 116°, C8–C7–C12 120°, C7–C8–C9 119°, C8–C9–C10 121°, C9–C10–C11 119°, C10–C11–C12 120°, C7–C12–C11 120°

C=C[C@H](OC/C=C/c1cccs1)C(=O)O

atom x y z
C1 1.87 3.49 -0.33
C2 1.37 2.63 -1.21
C3 1.50 1.14 -1.09
O4 2.14 0.73 0.11
C5 1.24 0.58 1.21
C6 0.33 -0.59 1.04
C7 -1.00 -0.48 1.03
C8 -1.95 -1.57 0.87
C9 -3.32 -1.46 0.84
C10 -3.97 -2.71 0.65
C11 -3.09 -3.74 0.55
S12 -1.47 -3.22 0.68
C13 2.31 0.59 -2.27
O14 1.99 0.81 -3.41
O15 3.37 -0.14 -1.94
H16 2.40 3.15 0.55
H17 1.76 4.56 -0.47
H18 0.86 2.97 -2.10
H19 0.51 0.68 -1.17
H20 1.89 0.46 2.08
H21 0.66 1.50 1.34
H22 0.81 -1.56 0.92
H23 -1.45 0.50 1.15
H24 -3.82 -0.52 0.94
H25 -5.04 -2.83 0.60
H26 -3.30 -4.79 0.41
H27 3.39 -0.17 -0.97

Angles: C1–C2–C3 124°, C2–C3–O4 113°, C2–C3–C13 110°, O4–C3–C13 108°, C3–O4–C5 113°, O4–C5–C6 112°, C5–C6–C7 123°, C6–C7–C8 126°, C7–C8–C9 126°, C7–C8–S12 123°, C9–C8–S12 111°, C8–C9–C10 113°, C9–C10–C11 112°, C10–C11–S12 112°, C8–S12–C11 92°, C3–C13–O14 122°, C3–C13–O15 115°, O14–C13–O15 123°

CS/C=C(\C(F)F)C1CC1

atom x y z
C1 -0.74 -3.22 1.38
S2 0.61 -2.02 1.39
C3 -0.08 -0.83 0.31
C4 0.17 0.49 0.35
C5 1.00 1.08 1.45
F6 0.45 2.26 1.86
F7 2.25 1.37 1.01
C8 -0.31 1.44 -0.68
C9 -0.63 1.00 -2.07
C10 0.60 1.82 -1.82
H11 -0.40 -4.08 1.94
H12 -0.96 -3.52 0.36
H13 -1.63 -2.81 1.85
H14 -0.69 -1.23 -0.48
H15 1.09 0.43 2.32
H16 -0.91 2.25 -0.28
H17 -1.47 1.47 -2.56
H18 -0.49 -0.04 -2.33
H19 1.55 1.31 -1.87
H20 0.60 2.85 -2.14

Angles: C1–S2–C3 99°, S2–C3–C4 125°, C3–C4–C5 121°, C3–C4–C8 123°, C5–C4–C8 116°, C4–C5–F6 110°, C4–C5–F7 111°, F6–C5–F7 106°, C4–C8–C9 122°, C4–C8–C10 119°, C9–C8–C10 60°, C8–C9–C10 61°, C8–C10–C9 60°

C=C(C)/C=C/C=C/c1ccncc1

atom x y z
C1 4.03 2.35 1.25
C2 3.28 1.23 1.26
C3 3.76 -0.03 1.93
C4 1.98 1.22 0.60
C5 1.15 0.17 0.55
C6 -0.13 0.21 -0.12
C7 -0.96 -0.85 -0.18
C8 -2.27 -0.88 -0.84
C9 -2.85 0.23 -1.47
C10 -4.08 0.09 -2.08
N11 -4.78 -1.05 -2.12
C12 -4.23 -2.10 -1.52
C13 -2.99 -2.07 -0.88
H14 5.00 2.38 1.73
H15 3.68 3.25 0.76
H16 3.83 -0.85 1.21
H17 3.07 -0.34 2.71
H18 4.74 0.12 2.38
H19 1.68 2.15 0.13
H20 1.43 -0.77 1.02
H21 -0.40 1.15 -0.59
H22 -0.66 -1.77 0.30
H23 -2.35 1.19 -1.48
H24 -4.54 0.94 -2.57
H25 -4.80 -3.02 -1.55
H26 -2.60 -2.96 -0.41

Angles: C1–C2–C3 121°, C1–C2–C4 120°, C3–C2–C4 119°, C2–C4–C5 125°, C4–C5–C6 123°, C5–C6–C7 123°, C6–C7–C8 126°, C7–C8–C9 124°, C7–C8–C13 120°, C9–C8–C13 117°, C8–C9–C10 119°, C9–C10–N11 124°, C10–N11–C12 116°, N11–C12–C13 124°, C8–C13–C12 119°

CC(=O)N/C=C/C=C/C=C/O

atom x y z
C1 1.94 -0.63 -4.52
C2 2.11 -0.48 -3.03
O3 3.19 -0.54 -2.49
N4 0.94 -0.30 -2.32
C5 0.92 -0.17 -0.94
C6 -0.21 0.00 -0.23
C7 -0.23 0.14 1.20
C8 -1.35 0.31 1.93
C9 -1.39 0.46 3.36
C10 -2.53 0.63 4.04
O11 -2.65 0.78 5.38
H12 2.04 -1.68 -4.78
H13 2.73 -0.08 -5.02
H14 0.97 -0.27 -4.87
H15 0.08 -0.26 -2.83
H16 1.90 -0.22 -0.49
H17 -1.17 0.03 -0.75
H18 0.73 0.11 1.71
H19 -2.31 0.34 1.41
H20 -0.44 0.44 3.90
H21 -3.49 0.66 3.55
H22 -1.78 0.74 5.78

Angles: C1–C2–O3 123°, C1–C2–N4 115°, O3–C2–N4 122°, C2–N4–C5 122°, N4–C5–C6 123°, C5–C6–C7 123°, C6–C7–C8 124°, C7–C8–C9 125°, C8–C9–C10 123°, C9–C10–O11 126°

C=C(C)[C@H](CC=O)C[Si](C)(C)C

atom x y z
C1 -1.26 -1.74 1.26
C2 -0.45 -1.54 0.22
C3 0.79 -2.36 0.01
C4 -0.77 -0.48 -0.82
C5 -1.02 -1.14 -2.19
C6 -2.06 -2.22 -2.11
O7 -1.90 -3.35 -2.48
C8 0.32 0.59 -0.94
Si9 0.71 1.61 0.59
C10 -0.88 2.15 1.41
C11 1.76 0.66 1.81
C12 1.67 3.11 0.02
H13 -1.05 -2.51 2.00
H14 -2.16 -1.15 1.40
H15 0.92 -3.07 0.82
H16 0.73 -2.92 -0.92
H17 1.68 -1.74 -0.04
H18 -1.70 0.00 -0.51
H19 -0.11 -1.56 -2.60
H20 -1.38 -0.37 -2.88
H21 -3.03 -1.91 -1.66
H22 0.00 1.30 -1.72
H23 1.24 0.14 -1.32
H24 -1.43 1.30 1.80
H25 -0.68 2.83 2.24
H26 -1.53 2.68 0.70
H27 2.70 0.34 1.36
H28 2.01 1.29 2.67
H29 1.24 -0.22 2.18
H30 2.59 2.82 -0.49
H31 1.94 3.75 0.86
H32 1.08 3.71 -0.68

Angles: C1–C2–C3 122°, C1–C2–C4 121°, C3–C2–C4 117°, C2–C4–C5 110°, C2–C4–C8 113°, C5–C4–C8 110°, C4–C5–C6 112°, C5–C6–O7 125°, C4–C8–Si9 118°, C8–Si9–C10 110°, C8–Si9–C11 112°, C8–Si9–C12 107°, C10–Si9–C11 110°, C10–Si9–C12 110°, C11–Si9–C12 109°

C=CCOC/C=C/CF

atom x y z
C1 0.47 3.50 0.96
C2 0.31 2.69 -0.09
C3 -0.91 1.86 -0.31
O4 -0.61 0.48 -0.50
C5 -0.16 -0.13 0.69
C6 0.14 -1.57 0.44
C7 0.01 -2.17 -0.74
C8 0.33 -3.61 -0.99
F9 0.78 -4.23 0.16
H10 -0.30 3.59 1.71
H11 1.35 4.11 1.07
H12 1.09 2.60 -0.84
H13 -1.41 2.16 -1.23
H14 -1.61 1.98 0.52
H15 -0.93 -0.05 1.46
H16 0.73 0.37 1.07
H17 0.49 -2.14 1.29
H18 -0.34 -1.61 -1.60
H19 -0.56 -4.15 -1.33
H20 1.11 -3.71 -1.75

Angles: C1–C2–C3 123°, C2–C3–O4 113°, C3–O4–C5 112°, O4–C5–C6 110°, C5–C6–C7 124°, C6–C7–C8 124°, C7–C8–F9 111°